Calculated enthalpies of isomers (isolated molecules, 298.15 K, ±0.2 kcal/mol)

**C5H7BO3**

| isomer | relative enthalpy (kcal/mol) |
| --- | --- |
| C=C/C=C(/C=O)B(O)O | 0.0 |
| C=C/C=C(\C=O)B(O)O | 2.2 |

**C9H9NO**

| isomer | relative enthalpy (kcal/mol) |
| --- | --- |
| C#CCCC(=O)/C=C/CC#N | 0.0 |
| C#CCCC(=O)/C=C\CC#N | 1.5 |

**C9H7N3O2**

| isomer | relative enthalpy (kcal/mol) |
| --- | --- |
| N#C/C=N\OC(=O)Cc1ccncc1 | 0.0 |
| N#C/C=N/OC(=O)Cc1ccncc1 | 0.8 |